**Reaction thermochemistry (computed, gas phase, 298.15 K, machine-learned potential, ±2 kJ/mol)**

| reaction | reaction enthalpy (kJ/mol) |
| --- | --- |
| C=CCOCC(O)C(=C)C ⇌ C=CCOC=CC(=C)C + O | 14.9 |
| C=CCOC(O)CC(=C)C ⇌ C=CCOC=CC(=C)C + O | 53.1 |
| C=CCOC=C + CC(=O)O ⇌ C=CCOC=CC(=O)O + C | -26.7 |
| O=C(O)C=COCC1CC=CCC1 ⇌ C=CCOC=CC(=O)O + C=CC=C | 173.5 |
| FCC=COCCCBr ⇌ C=CCOC=CCF + Br | 75.2 |
| CCCOC=CCF ⇌ C=CCOC=CCF + [H][H] | 133.5 |
| CCCOC=CCl ⇌ C=CCOC=CCl + [H][H] | 132.6 |
| ClC=COCCCCl ⇌ C=CCOC=CCl + Cl | 68.3 |
| COC=COCC(C)Cl ⇌ C=CCOC=COC + Cl | 77.2 |
| C=CCOC(Br)C(Br)OC ⇌ C=CCOC=COC + BrBr | 136.4 |
| C=CC + COC=CS ⇌ C=CCOC=CS + C | -19.6 |
| C=CC(Cl)OC=CS + Cl ⇌ C=CCOC=CS + ClCl | 131.1 |
| CCCOC=CS(C)=O ⇌ C=CCOC=CS(C)=O + [H][H] | 133.9 |
| CS(=O)C=COCCCO ⇌ C=CCOC=CS(C)=O + O | 44.8 |
| [SiH3]C=COCCCBr ⇌ C=CCOC=C[SiH3] + Br | 78.6 |
| C=CCOCC([SiH3])Br ⇌ C=CCOC=C[SiH3] + Br | 37.2 |